**Geometry, calculated (isolated molecules, Å, at the energy minimum)**

**COC(=O)[C@H]1CCC[C@@H](OC)[C@H](NO)[C@H]1Br, C10H18BrNO4**

34
C10H18BrNO4
C 1.960 1.748 3.853
O 1.507 1.096 2.661
C 0.184 1.203 2.441
O -0.562 1.774 3.192
C -0.227 0.497 1.158
C -1.736 0.634 0.971
C -2.363 -0.261 -0.090
C -1.743 -0.181 -1.481
C -0.380 -0.858 -1.541
O -0.073 -1.358 -2.838
C -0.718 -2.578 -3.133
C 0.806 0.032 -1.191
N 1.899 -0.891 -0.869
O 3.134 -0.167 -1.001
C 0.656 0.977 0.001
Br 0.141 2.776 -0.586
H 1.736 2.810 3.808
H 1.476 1.318 4.726
H 3.031 1.582 3.887
H 0.047 -0.556 1.301
H -1.957 1.679 0.751
H -2.205 0.425 1.931
H -2.326 -1.303 0.244
H -3.420 -0.000 -0.156
H -2.398 -0.699 -2.183
H -1.669 0.852 -1.824
H -0.384 -1.708 -0.841
H -0.437 -3.353 -2.414
H -1.806 -2.478 -3.132
H -0.396 -2.874 -4.127
H 1.053 0.622 -2.077
H 1.933 -1.551 -1.641
H 3.578 -0.354 -0.171
H 1.660 1.145 0.372

Rotational constants (GHz): 0.525, 0.283, 0.274

**CS[C@H](B(O)OCO/C=N\O)c1nc(NC(C)=O)c(Cl)s1, C9H13BClN3O5S2**

34
C9H13BClN3O5S2
C 1.121 -3.933 1.921
S 0.225 -3.412 0.444
C -0.193 -1.733 0.931
B -1.381 -1.097 0.055
O -1.617 0.231 0.026
O -2.172 -1.955 -0.644
C -3.243 -1.482 -1.425
O -2.886 -1.432 -2.783
C -2.167 -0.346 -3.140
N -1.682 -0.170 -4.302
O -1.977 -1.251 -5.146
C 0.970 -0.794 0.897
N 0.874 0.417 1.364
C 1.990 1.148 1.067
N 2.050 2.490 1.434
C 0.992 3.354 1.229
C 1.251 4.773 1.660
O -0.070 2.992 0.769
C 2.961 0.458 0.404
Cl 4.472 1.072 -0.100
S 2.456 -1.163 0.097
H 1.454 -4.952 1.739
H 0.462 -3.923 2.786
H 1.990 -3.305 2.106
H -0.570 -1.751 1.960
H -0.984 0.777 0.520
H -3.566 -0.501 -1.077
H -4.041 -2.212 -1.360
H -1.997 0.424 -2.400
H -1.552 -0.981 -5.961
H 2.958 2.883 1.610
H 0.796 5.443 0.937
H 2.310 5.001 1.762
H 0.766 4.932 2.622

Rotational constants (GHz): 0.265, 0.153, 0.128

**C=C[C@](O)(c1ccc(B(O)O)c(Cl)c1)[C@H]1CC[C@H]2CCC[C@H]21, C17H22BClO3**

44
C17H22BClO3
C -0.727 2.350 2.109
C -0.583 2.315 0.785
C -0.107 1.153 -0.055
O 0.741 1.666 -1.081
C -1.313 0.553 -0.768
C -2.418 0.116 -0.038
C -3.490 -0.482 -0.681
C -3.526 -0.669 -2.073
B -4.805 -1.360 -2.676
O -5.763 -1.738 -1.781
O -5.036 -1.610 -3.991
C -2.406 -0.207 -2.766
Cl -2.289 -0.359 -4.507
C -1.315 0.392 -2.148
C 0.582 0.036 0.752
C 1.013 -1.179 -0.073
C 1.745 -2.032 0.962
C 2.515 -1.023 1.833
C 3.997 -0.850 1.458
C 4.235 0.656 1.523
C 2.957 1.194 0.887
C 1.850 0.368 1.565
H -1.105 3.237 2.597
H -0.488 1.505 2.740
H -0.854 3.183 0.193
H 1.447 2.153 -0.652
H -2.445 0.254 1.034
H -4.339 -0.819 -0.103
H -6.506 -2.148 -2.229
H -4.317 -1.320 -4.558
H -0.475 0.726 -2.736
H -0.165 -0.323 1.469
H 1.689 -0.859 -0.870
H 0.175 -1.696 -0.537
H 1.008 -2.568 1.564
H 2.405 -2.777 0.517
H 2.434 -1.285 2.888
H 4.661 -1.427 2.100
H 4.155 -1.191 0.431
H 4.304 0.985 2.562
H 5.140 0.974 1.007
H 2.999 0.978 -0.183
H 2.822 2.269 1.023
H 1.598 0.858 2.505

Rotational constants (GHz): 0.534, 0.127, 0.124